# Computed enthalpies of homolysis of Nc1ccc(C(N)Cc2ccc(F)cc2)cc1 (gas phase, 298.15 K, ±3 kJ/mol)

bond: radicals formed, enthalpy of homolysis (kJ/mol)
C-N: [NH2] + NC(Cc1ccc(F)cc1)c1cc[c]cc1, 435.6
C-C: Nc1cc[c]cc1 + N[CH]Cc1ccc(F)cc1, 407.6
C-N: Nc1ccc([CH]Cc2ccc(F)cc2)cc1 + [NH2], 316.9
C-C: N[CH]c1ccc(N)cc1 + [CH2]c1ccc(F)cc1, 257.5
C-C: [CH2]C(N)c1ccc(N)cc1 + Fc1cc[c]cc1, 442.2
C-F: Nc1ccc(C(N)Cc2cc[c]cc2)cc1 + [F], 529.8
N-H: [NH]c1ccc(C(N)Cc2ccc(F)cc2)cc1 + [H], 377.7
C-H: Nc1[c]cc(C(N)Cc2ccc(F)cc2)cc1 + [H], 472.2
C-H: Nc1c[c]c(C(N)Cc2ccc(F)cc2)cc1 + [H], 470.3
C-H: N[C](Cc1ccc(F)cc1)c1ccc(N)cc1 + [H], 344.6
N-H: [NH]C(Cc1ccc(F)cc1)c1ccc(N)cc1 + [H], 421.9
C-H: Nc1ccc(C(N)[CH]c2ccc(F)cc2)cc1 + [H], 378.7
C-H: Nc1ccc(C(N)Cc2[c]cc(F)cc2)cc1 + [H], 472.0
C-H: Nc1ccc(C(N)Cc2c[c]c(F)cc2)cc1 + [H], 481.2